## Conformers of C[Si](C)(C)[C@@H]1C[C@@H](C#N)C[C@H](OC(F)(F)F)C1, computed (gas phase, atoms numbered as in the SMILES, hydrogens last, machine-learned potential, ±0.4 kJ/mol)

conformer	shape	relative energy (kJ/mol)
1	C1-Si2-C5-C6 62°; C10-C11-O12-C13 137°; C11-O12-C13-F14 -62°; Si2 on C5 equatorial; C8 on C7 axial; O12 on C11 equatorial	0.0
2	C1-Si2-C5-C6 -59°; C10-C11-O12-C13 109°; C11-O12-C13-F14 62°; Si2 on C5 equatorial; C8 on C7 axial; O12 on C11 equatorial	0.0
3	C1-Si2-C5-C6 -171°; C10-C11-O12-C13 99°; C11-O12-C13-F14 63°	23.2
4	C1-Si2-C5-C6 -169°; C10-C11-O12-C13 148°; C11-O12-C13-F14 58°	24.3